## Proton affinities, calculated (isolated molecules, 298.15 K, ±0.7 kcal/mol)

### c1ccc(CN2CCC(C3CC3)CC2)cc1

ion formed                      atom  proton affinity (kcal/mol)
c1ccc(C[NH+]2CCC(C3CC3)CC2)cc1  N     236.3

### CP(C)c1cccc(CNC2CCC([N+](=O)[O-])CC2(N)CCO)c1

ion formed                                          atom  proton affinity (kcal/mol)
CP(C)c1cccc(CNC2CCC([N+](=O)[O-])CC2([NH3+])CCO)c1  N     236.3
C[PH+](C)c1cccc(CNC2CCC([N+](=O)[O-])CC2(N)CCO)c1   P     233.2
CP(C)c1cccc(C[NH2+]C2CCC([N+](=O)[O-])CC2(N)CCO)c1  N     232.1